Isomers (computed, isolated molecules, 298.15 K):

C8H9N3O3S (±0.03 eV):

isomer: enthalpy above the lowest of these (eV)
COC(=O)c1nc(C#N)c(SCCO)[nH]1: 0.000
O=[N+]([O-])c1ccc(NC(=S)NCO)cc1: 2.201

C2H5F3SSi (±0.014 eV):

FC(F)(F)C[SiH2]S: 0.000
FC(F)(F)[SiH2]CS: 1.290

C13H16ClN3S (±0.012 eV):

Clc1nc(C#C[C@H]2CNC[C@@H]3CCCC[C@H]32)ns1: 0.000
Clc1nc(C#C[C@H]2CNC[C@H]3CCCC[C@@H]32)ns1: 0.000
Clc1nc(C#C[C@H]2CNC[C@@H]3CCCC[C@@H]32)ns1: 0.364
Clc1nc(C#C[C@H]2CNC[C@H]3CCCC[C@H]32)ns1: 0.406

C7H10 (±0.014 eV):

C=C(C)[C@H]1C=C1C: 0.000
CC1=C[C@H]1C1CC1: 0.456
C1=CC1C1CCC1: 0.592

C8H16N2O2S (±0.01 eV):

CN[C@]12CCC[C@@]1(S(N)(=O)=O)CC2: 0.000
CN[C@]12CCC[C@]1(S(N)(=O)=O)CC2: 1.492

C13H11N (±0.03 eV):

C=Cc1cccc(-c2ccncc2)c1: 0.000
C=Cc1cncc(-c2ccccc2)c1: 0.014
C=Cc1cnccc1-c1ccccc1: 0.053
C=Cc1ccc2ccc(C=C)nc2c1: 0.210
C#Cc1ccc2ccc(CC)nc2c1: 0.774
C#Cc1ccc2ccc(CC)cc2n1: 0.895
C#Cc1c[nH]c2cc(C3CC3)ccc12: 1.768
C#Cc1ccc2c(C3CC3)c[nH]c2c1: 1.799

C17H24F3O2P (±0.014 eV):

C[P@](CCc1ccccc1)C(C)(C)[C@H]1CCO[C@@H]1OC(F)(F)F: 0.000
C[P@](CCc1ccccc1)C(C)(C)[C@@H]1CCO[C@H]1OC(F)(F)F: 0.011
C[P@](CCc1ccccc1)C(C)(C)[C@H]1CCO[C@H]1OC(F)(F)F: 0.058
C[P@](CCc1ccccc1)C(C)(C)[C@@H]1CCO[C@@H]1OC(F)(F)F: 0.084

C14H20F3NO6 (±0.015 eV):

CCO[C@H]1C[C@H](C(F)(F)F)[C@](C(=O)O)(N(C(C)=O)C(C)=O)O[C@@H]1C: 0.000
CCO[C@H]1C[C@H](C(F)(F)F)[C@@](C(=O)O)(N(C(C)=O)C(C)=O)O[C@H]1C: 0.053
CCO[C@H]1C[C@H](C(F)(F)F)[C@@](C(=O)O)(N(C(C)=O)C(C)=O)O[C@@H]1C: 0.132
CCO[C@H]1C[C@H](C(F)(F)F)[C@](C(=O)O)(N(C(C)=O)C(C)=O)O[C@H]1C: 0.160